# Proton affinities (computed, isolated molecules, 298.15 K, ±0.5 kcal/mol)

## NCN1CC(Br)CC1=O

| ion formed | atom | proton affinity (kcal/mol) |
| --- | --- | --- |
| NCN1CC(Br)CC1=[OH+] | O | 220.8 |
| [NH3+]CN1CC(Br)CC1=O | N | 219.9 |

## CS(=O)(=O)c1cccc(N)c1N

| ion formed | atom | proton affinity (kcal/mol) |
| --- | --- | --- |
| CS(=O)(=O)c1cccc(N)c1[NH3+] | N | 213.1 |
| CS(=O)(=O)c1cccc([NH3+])c1N | N | 207.0 |

## CC(=O)Nc1cnn[nH]1

| ion formed | atom | proton affinity (kcal/mol) |
| --- | --- | --- |
| CC(=[OH+])Nc1cnn[nH]1 | O | 194.7 |

## COC(=O)C(C)CC#N

| ion formed | atom | proton affinity (kcal/mol) |
| --- | --- | --- |
| COC(=[OH+])C(C)CC#N | O | 196.4 |
| COC(=O)C(C)CC#[NH+] | N | 195.9 |
| C[OH+]C(=O)C(C)CC#N | O | 180.7 |

## CCCNC(=O)NCO

| ion formed | atom | proton affinity (kcal/mol) |
| --- | --- | --- |
| CCCNC(=[OH+])NCO | O | 218.8 |

## CS(=O)(=O)COC(=O)C(N)C1CC1

| ion formed | atom | proton affinity (kcal/mol) |
| --- | --- | --- |
| CS(=O)(=O)COC(=O)C([NH3+])C1CC1 | N | 223.7 |
| CS(=O)(=[OH+])COC(=O)C(N)C1CC1 | O | 198.3 |

## NC(=O)c1cc(CO)on1

| ion formed | atom | proton affinity (kcal/mol) |
| --- | --- | --- |
| NC(=[OH+])c1cc(CO)on1 | O | 207.3 |
| NC(=O)c1cc(CO)o[nH+]1 | N | 204.9 |
| NC(=O)c1cc(C[OH2+])on1 | O | 178.3 |

## CC(=O)C(N)C(=O)OCS(C)(=O)=O

| ion formed | atom | proton affinity (kcal/mol) |
| --- | --- | --- |
| CC(=O)C([NH3+])C(=O)OCS(C)(=O)=O | N | 221.6 |
| CC(=O)C(N)C(=O)OCS(C)(=O)=[OH+] | O | 205.1 |

## CSC(=O)CC(=O)c1ccco1

| ion formed | atom | proton affinity (kcal/mol) |
| --- | --- | --- |
| CSC(=O)CC(=[OH+])c1ccco1 | O | 216.8 |

## C=CCNC(=O)c1cccc(Br)c1

| ion formed | atom | proton affinity (kcal/mol) |
| --- | --- | --- |
| C=CCNC(=[OH+])c1cccc(Br)c1 | O | 215.3 |